## Reaction enthalpies from bond strengths, computed (isolated molecules, 298.15 K, bond dissociation enthalpies in kcal/mol, machine-learned potential, ±0.5 kcal/mol)

N#CCC([SiH3])CC=O + O → O=CO + CC([SiH3])CC#N: ΔH -8.1 kcal/mol
  broken: C-C in N#CCC([SiH3])CC=O 82.4, O-H in O 118.6
  formed: C-O in O=CO 109.2, C-H in CC([SiH3])CC#N 99.9